Calculated geometry and vibrations (isolated molecules, Å, at the energy minimum)

CC(C)[C@@]1(O[C@@H](C)c2nnc[nH]2)CCCC[C@@H]1CCO, C15H27N3O2

47
CC(C)[C@@]1(O[C@@H](C)c2nnc[nH]2)CCCC[C@@H]1CCO C15H27N3O2
C -1.573 2.127 0.867
C -1.234 0.633 0.906
C -1.564 0.128 2.313
C 0.215 0.280 0.455
O 0.326 0.196 -0.986
C 0.155 1.339 -1.807
C 1.129 1.213 -2.968
C -1.251 1.386 -2.318
N -1.912 2.443 -2.705
N -3.151 2.013 -3.158
C -3.176 0.716 -3.021
N -2.000 0.266 -2.502
C 1.222 1.285 1.021
C 2.670 0.964 0.678
C 3.036 -0.440 1.131
C 2.076 -1.452 0.524
C 0.618 -1.152 0.882
C -0.309 -2.219 0.293
C -0.218 -3.571 0.984
O -0.664 -3.530 2.334
H -1.049 2.665 1.658
H -2.641 2.249 1.046
H -1.356 2.612 -0.080
H -1.902 0.127 0.206
H -1.564 -0.957 2.392
H -0.860 0.526 3.047
H -2.556 0.480 2.596
H 0.352 2.265 -1.267
H 2.154 1.230 -2.603
H 0.980 2.035 -3.666
H 0.960 0.272 -3.491
H -4.004 0.077 -3.271
H -1.734 -0.666 -2.238
H 0.973 2.293 0.689
H 1.100 1.290 2.109
H 2.815 1.041 -0.402
H 3.325 1.704 1.141
H 4.063 -0.678 0.852
H 2.982 -0.494 2.223
H 2.332 -2.457 0.864
H 2.177 -1.446 -0.563
H 0.536 -1.172 1.973
H -1.351 -1.899 0.344
H -0.061 -2.353 -0.763
H -0.876 -4.279 0.483
H 0.796 -3.976 0.930
H 0.015 -3.112 2.865

Vibrational wavenumbers, cm⁻¹: 21, 43, 51, 59, 84, 106, 128, 135, 154, 171, 187, 203, 225, 229, 241, 251, 264, 271, 288, 320, 323, 333, 377, 394, 419, 432, 452, 464, 482, 513, 543, 582, 588, 616, 684, 704, 726, 748, 794, 811, 837, 869, 878, 898, 915, 927, 938, 949, 965, 971, 980, 992, 1009, 1022, 1026, 1036, 1067, 1077, 1088, 1090, 1096, 1106, 1118, 1126, 1135, 1149, 1163, 1183, 1188, 1213, 1223, 1237, 1243, 1272, 1294, 1309, 1334, 1336, 1342, 1354, 1356, 1362, 1374, 1380, 1383, 1391, 1394, 1399, 1406, 1409, 1413, 1420, 1433, 1449, 1485, 1486, 1488, 1492, 1496, 1498, 1502, 1505, 1511, 1518, 1521, 1530, 1531, 1585, 3013, 3026, 3029, 3030, 3034, 3035, 3039, 3040, 3044, 3045, 3050, 3075, 3081, 3082, 3087, 3089, 3096, 3101, 3104, 3110, 3130, 3131, 3140, 3152, 3277, 3658, 3854
Zero-point energy: 262.5 kcal/mol
Entropy at 298.15 K (vibrations below 60 cm^-1 counted as 60): 611.8 J/(mol K)
Rotational constants (GHz): 0.476, 0.252, 0.221

CC(C)[C@@]1(O[C@@H](C)c2nnc[nH]2)CCCC[C@H]1CCO, C15H27N3O2

47
CC(C)[C@@]1(O[C@@H](C)c2nnc[nH]2)CCCC[C@H]1CCO C15H27N3O2
C -0.178 1.605 -2.383
C 0.900 0.932 -1.536
C 1.663 -0.051 -2.425
C 0.376 0.261 -0.243
O -0.489 -0.787 -0.731
C -0.990 -1.738 0.195
C -2.372 -2.149 -0.283
C -0.074 -2.921 0.253
N 0.094 -3.732 1.262
N 0.996 -4.707 0.861
C 1.329 -4.434 -0.370
N 0.676 -3.321 -0.807
C 1.542 -0.305 0.584
C 2.472 0.793 1.102
C 1.708 1.835 1.912
C 0.479 2.354 1.172
C -0.410 1.196 0.711
C -1.798 1.645 0.236
C -2.851 1.510 1.324
O -2.549 2.254 2.497
H 0.268 1.964 -3.311
H -0.627 2.459 -1.884
H -0.967 0.899 -2.641
H 1.603 1.705 -1.226
H 2.076 0.478 -3.282
H 0.986 -0.815 -2.808
H 2.489 -0.538 -1.911
H -1.061 -1.328 1.203
H -3.042 -1.291 -0.272
H -2.312 -2.531 -1.302
H -2.772 -2.929 0.362
H 2.022 -4.995 -0.970
H 0.774 -2.827 -1.676
H 1.131 -0.839 1.445
H 2.105 -1.039 0.009
H 2.986 1.273 0.266
H 3.249 0.339 1.719
H 1.373 1.378 2.847
H 2.368 2.661 2.183
H 0.772 2.965 0.313
H -0.102 2.995 1.834
H -0.582 0.598 1.614
H -1.772 2.685 -0.102
H -2.126 1.045 -0.613
H -3.834 1.791 0.934
H -2.912 0.472 1.653
H -2.620 3.186 2.283

Vibrational wavenumbers, cm⁻¹: 30, 39, 43, 55, 71, 94, 107, 123, 143, 173, 181, 205, 225, 232, 242, 251, 271, 275, 289, 317, 332, 353, 376, 404, 424, 426, 448, 467, 489, 526, 568, 578, 590, 605, 681, 696, 723, 747, 809, 837, 839, 860, 879, 891, 918, 927, 931, 954, 965, 976, 985, 993, 1008, 1013, 1023, 1031, 1068, 1076, 1090, 1099, 1104, 1109, 1117, 1125, 1127, 1154, 1168, 1181, 1190, 1206, 1218, 1237, 1257, 1282, 1297, 1302, 1334, 1345, 1350, 1358, 1364, 1372, 1374, 1375, 1382, 1389, 1392, 1396, 1397, 1409, 1417, 1420, 1422, 1450, 1478, 1490, 1494, 1495, 1498, 1499, 1504, 1510, 1513, 1515, 1522, 1529, 1532, 1586, 2997, 3016, 3024, 3025, 3031, 3036, 3036, 3043, 3045, 3045, 3071, 3073, 3077, 3082, 3085, 3092, 3096, 3103, 3106, 3114, 3127, 3128, 3138, 3145, 3278, 3657, 3839
Zero-point energy: 262.6 kcal/mol
Entropy at 298.15 K (vibrations below 60 cm^-1 counted as 60): 615.6 J/(mol K)
Rotational constants (GHz): 0.457, 0.255, 0.228